Computed bond strengths (gas phase, 298.15 K, some bonds left out, ±0.5 kcal/mol):

COC(=O)COC(=O)C(N)C(=O)OC

| bond | radicals formed | bond dissociation enthalpy (kcal/mol) |
| --- | --- | --- |
| N-H | COC(=O)COC(=O)C([NH])C(=O)OC + [H] | 103.0 |
| C-O | COC(=O)C[O] + COC(=O)C(N)[C]=O | 101.2 |
| C-H | [CH2]OC(=O)C(N)C(=O)OCC(=O)OC + [H] | 100.9 |
| C-H | [CH2]OC(=O)COC(=O)C(N)C(=O)OC + [H] | 100.6 |
| C-O | C[O] + COC(=O)C(N)C(=O)OC[C]=O | 100.6 |
| C-O | COC(=O)COC(=O)C(N)[C]=O + C[O] | 100.1 |
| C-H | COC(=O)[CH]OC(=O)C(N)C(=O)OC + [H] | 94.4 |
| C-C | CO[C]=O + [CH2]OC(=O)C(N)C(=O)OC | 91.5 |
| C-O | [CH3] + COC(=O)C(N)C(=O)OCC([O])=O | 90.7 |
| C-O | COC(=O)COC(=O)C(N)C([O])=O + [CH3] | 89.5 |
| C-N | COC(=O)[CH]C(=O)OCC(=O)OC + [NH2] | 82.5 |
| C-H | COC(=O)COC(=O)[C](N)C(=O)OC + [H] | 75.5 |
| C-C | COC(=O)CO[C]=O + COC(=O)[CH]N | 73.0 |
| C-C | COC(=O)COC(=O)[CH]N + CO[C]=O | 71.3 |

COCC=NCC(N)=O

| bond | radicals formed | bond dissociation enthalpy (kcal/mol) |
| --- | --- | --- |
| N-H | COCC=NCC([NH])=O + [H] | 115.5 |
| C-N | COCC=NC[C]=O + [NH2] | 101.7 |
| C-H | COC[C]=NCC(N)=O + [H] | 98.5 |
| C-H | [CH2]OCC=NCC(N)=O + [H] | 96.4 |
| C-C | [CH2]OC + [CH]=NCC(N)=O | 86.7 |
| C-O | [CH3] + NC(=O)CN=CC[O] | 84.0 |
| C-H | COCC=N[CH]C(N)=O + [H] | 83.8 |
| C-H | CO[CH]C=NCC(N)=O + [H] | 81.5 |
| C-C | [CH2]N=CCOC + N[C]=O | 77.0 |
| C-N | COCC=[N] + [CH2]C(N)=O | 73.2 |
| C-O | C[O] + [CH2]C=NCC(N)=O | 72.4 |

NC(=O)c1cccc(C(=O)NCC(=O)O)c1

| bond | radicals formed | bond dissociation enthalpy (kcal/mol) |
| --- | --- | --- |
| C-H | NC(=O)c1c[c]cc(C(=O)NCC(=O)O)c1 + [H] | 113.1 |
| O-H | NC(=O)c1cccc(C(=O)NCC([O])=O)c1 + [H] | 111.7 |
| N-H | [NH]C(=O)c1cccc(C(=O)NCC(=O)O)c1 + [H] | 111.5 |
| C-H | NC(=O)c1[c]ccc(C(=O)NCC(=O)O)c1 + [H] | 111.4 |
| C-H | NC(=O)c1cc[c]c(C(=O)NCC(=O)O)c1 + [H] | 111.3 |
| C-O | NC(=O)c1cccc(C(=O)NC[C]=O)c1 + [OH] | 110.6 |
| C-H | NC(=O)c1[c]c(C(=O)NCC(=O)O)ccc1 + [H] | 109.9 |
| N-H | NC(=O)c1cccc(C(=O)[N]CC(=O)O)c1 + [H] | 108.6 |
| C-C | NC(=O)c1c[c]ccc1 + O=[C]NCC(=O)O | 102.7 |
| C-C | N[C]=O + O=C(O)CNC(=O)c1c[c]ccc1 | 100.9 |
| C-N | [NH2] + O=[C]c1cccc(C(=O)NCC(=O)O)c1 | 98.8 |
| C-N | NC(=O)c1cccc([C]=O)c1 + [NH]CC(=O)O | 97.4 |
| C-N | [NH]C(=O)c1cccc(C(N)=O)c1 + [CH2]C(=O)O | 91.2 |
| C-C | [CH2]NC(=O)c1cccc(C(N)=O)c1 + O=[C]O | 85.8 |
| C-H | NC(=O)c1cccc(C(=O)N[CH]C(=O)O)c1 + [H] | 83.8 |

c1ccc(Cc2cccc3ccccc23)cc1

| bond | radicals formed | bond dissociation enthalpy (kcal/mol) |
| --- | --- | --- |
| C-H | [c]1ccc(Cc2ccccc2)c2ccccc12 + [H] | 113.2 |
| C-H | [c]1cccc2c(Cc3ccccc3)cccc12 + [H] | 112.9 |
| C-H | [c]1ccc(Cc2cccc3ccccc23)cc1 + [H] | 112.9 |
| C-H | [c]1ccc2c(Cc3ccccc3)cccc2c1 + [H] | 112.8 |
| C-H | [c]1cc(Cc2ccccc2)c2ccccc2c1 + [H] | 112.7 |
| C-H | [c]1ccc2cccc(Cc3ccccc3)c2c1 + [H] | 112.6 |
| C-H | [c]1ccc2ccccc2c1Cc1ccccc1 + [H] | 112.6 |
| C-H | [c]1cccc(Cc2cccc3ccccc23)c1 + [H] | 112.4 |
| C-H | [c]1ccccc1Cc1cccc2ccccc12 + [H] | 112.4 |
| C-H | [c]1cccc2cccc(Cc3ccccc3)c12 + [H] | 112.3 |
| C-C | [CH2]c1ccccc1 + [c]1cccc2ccccc12 | 91.2 |
| C-C | [c]1ccccc1 + [CH2]c1cccc2ccccc12 | 89.9 |
| C-H | [CH](c1ccccc1)c1cccc2ccccc12 + [H] | 83.6 |

CN(C)C1CCC1N

| bond | radicals formed | bond dissociation enthalpy (kcal/mol) |
| --- | --- | --- |
| C-H | CN(C)C1[CH]CC1N + [H] | 102.0 |
| C-H | CN(C)C1C[CH]C1N + [H] | 100.8 |
| N-H | CN(C)C1CCC1[NH] + [H] | 99.5 |
| C-H | CN(C)C1CC[C]1N + [H] | 94.3 |
| C-H | [CH2]N(C)C1CCC1N + [H] | 92.6 |
| C-H | CN(C)[C]1CCC1N + [H] | 91.7 |
| C-N | CN(C)C1[CH]CC1 + [NH2] | 90.2 |
| C-N | C[N]C + NC1[CH]CC1 | 83.6 |
| C-N | [CH3] + C[N]C1CCC1N | 78.3 |

CC(=O)OOC(=O)CC(N)=O

| bond | radicals formed | bond dissociation enthalpy (kcal/mol) |
| --- | --- | --- |
| N-H | CC(=O)OOC(=O)CC([NH])=O + [H] | 116.1 |
| C-N | CC(=O)OOC(=O)C[C]=O + [NH2] | 103.5 |
| C-H | [CH2]C(=O)OOC(=O)CC(N)=O + [H] | 100.5 |
| C-H | CC(=O)OOC(=O)[CH]C(N)=O + [H] | 95.0 |
| C-O | C[C]=O + NC(=O)CC(=O)O[O] | 88.8 |
| C-O | CC(=O)O[O] + NC(=O)C[C]=O | 87.2 |
| C-C | [CH2]C(=O)OOC(C)=O + N[C]=O | 85.2 |
| O-O | CC([O])=O + NC(=O)CC([O])=O | 37.8 |

COC(=O)CC(=O)CNC(C)=O

| bond | radicals formed | bond dissociation enthalpy (kcal/mol) |
| --- | --- | --- |
| N-H | COC(=O)CC(=O)C[N]C(C)=O + [H] | 109.1 |
| C-O | C[O] + CC(=O)NCC(=O)C[C]=O | 100.8 |
| C-H | [CH2]OC(=O)CC(=O)CNC(C)=O + [H] | 99.8 |
| C-H | [CH2]C(=O)NCC(=O)CC(=O)OC + [H] | 98.4 |
| C-N | COC(=O)CC(=O)C[NH] + C[C]=O | 97.5 |
| C-H | COC(=O)[CH]C(=O)CNC(C)=O + [H] | 92.8 |
| C-N | [CH2]C(=O)CC(=O)OC + CC([NH])=O | 90.9 |
| C-C | COC(=O)CC(=O)CN[C]=O + [CH3] | 89.4 |
| C-O | [CH3] + CC(=O)NCC(=O)CC([O])=O | 88.2 |
| C-C | CO[C]=O + [CH2]C(=O)CNC(C)=O | 85.8 |
| C-H | COC(=O)CC(=O)[CH]NC(C)=O + [H] | 81.2 |
| C-C | [CH2]C(=O)OC + CC(=O)NC[C]=O | 80.9 |
| C-C | COC(=O)C[C]=O + [CH2]NC(C)=O | 79.5 |

CSCOC(=O)CNC(C)=O

| bond | radicals formed | bond dissociation enthalpy (kcal/mol) |
| --- | --- | --- |
| N-H | CSCOC(=O)C[N]C(C)=O + [H] | 108.5 |
| C-H | [CH2]C(=O)NCC(=O)OCSC + [H] | 98.9 |
| C-O | CSC[O] + CC(=O)NC[C]=O | 98.4 |
| C-N | CSCOC(=O)C[NH] + C[C]=O | 96.6 |
| C-H | [CH2]SCOC(=O)CNC(C)=O + [H] | 94.7 |
| C-H | CS[CH]OC(=O)CNC(C)=O + [H] | 94.6 |
| C-N | [CH2]C(=O)OCSC + CC([NH])=O | 91.9 |
| C-C | CSCOC(=O)CN[C]=O + [CH3] | 89.1 |
| C-C | CSCO[C]=O + [CH2]NC(C)=O | 86.9 |
| C-H | CSCOC(=O)[CH]NC(C)=O + [H] | 84.5 |
| C-O | [CH2]SC + CC(=O)NCC([O])=O | 82.8 |
| C-S | [CH3] + CC(=O)NCC(=O)OC[S] | 74.2 |
| C-S | C[S] + [CH2]OC(=O)CNC(C)=O | 72.1 |